Bond dissociation enthalpies of CCCC=S, calculated (gas phase, 298.15 K, machine-learned potential, ±0.017 eV)

bond: radicals formed | bond dissociation enthalpy (eV)
- C-C: [CH2]C + [CH2]C=S | 3.003
- C-H: CC[CH]C=S + [H] | 3.393
- C-C: [CH2]CC + [CH]=S | 3.683
- C-C: [CH3] + [CH2]CC=S | 3.894
- C-H: CCC[C]=S + [H] | 3.966
- C-H: C[CH]CC=S + [H] | 4.249
- C-H: [CH2]CCC=S + [H] | 4.403